Reaction enthalpies from bond strengths (calculated, isolated molecules, 298.15 K, bond dissociation enthalpies in kcal/mol, from a machine-learned potential, ±0.5 kcal/mol):

Oc1cc(Cl)[nH]c1Cl + hydrogen ([H][H]) → Oc1c[nH]c(Cl)c1 + hydrogen chloride (Cl): ΔH -17.1 kcal/mol
  broken: C-Cl in Oc1cc(Cl)[nH]c1Cl 95.4, H-H in hydrogen ([H][H]) 104.1
  formed: C-H in Oc1c[nH]c(Cl)c1 113.6, Cl-H in hydrogen chloride (Cl) 103.0